## Proton affinities of O=C(O)C1COC(S)C1, calculated (gas phase, 298.15 K, machine-learned potential, ±0.5 kcal/mol)

ion formed,atom,proton affinity (kcal/mol)
OC(=[OH+])C1COC(S)C1,O,201.0
O=C(O)C1COC([SH2+])C1,S,199.9
O=C(O)C1C[OH+]C(S)C1,O,198.6